Conformers (computed, gas phase, atoms numbered as in the SMILES, hydrogens last, machine-learned potential, ±0.4 kJ/mol):

CC(C)(C)COC(=O)/C=C\Cc1ccccc1

conformer  shape                                                                                         relative energy (kJ/mol)
1          C1-C2-C5-O6 -61°; C2-C5-O6-C7 -180°; C5-O6-C7-O8 0°; O6-C7-C9-C10 170°; C9-C10-C11-C12 106°   0.00
2          C1-C2-C5-O6 -178°; C2-C5-O6-C7 179°; C5-O6-C7-O8 1°; O6-C7-C9-C10 167°; C9-C10-C11-C12 106°   0.12
3          C1-C2-C5-O6 61°; C2-C5-O6-C7 -180°; C5-O6-C7-O8 0°; O6-C7-C9-C10 170°; C9-C10-C11-C12 106°    0.19
4          C1-C2-C5-O6 179°; C2-C5-O6-C7 103°; C5-O6-C7-O8 2°; O6-C7-C9-C10 -178°; C9-C10-C11-C12 -104°  0.69
5          C1-C2-C5-O6 60°; C2-C5-O6-C7 104°; C5-O6-C7-O8 2°; O6-C7-C9-C10 -174°; C9-C10-C11-C12 -104°   0.72

CC(C)(C)COC(=O)/C=C\F

conformer  shape                                                                    relative energy (kJ/mol)
1          C1-C2-C5-O6 -61°; C2-C5-O6-C7 -180°; C5-O6-C7-O8 0°; O6-C7-C9-C10 0°     0.00
2          C1-C2-C5-O6 -180°; C2-C5-O6-C7 -180°; C5-O6-C7-O8 0°; O6-C7-C9-C10 180°  2.18
3          C1-C2-C5-O6 59°; C2-C5-O6-C7 105°; C5-O6-C7-O8 2°; O6-C7-C9-C10 8°       2.55
4          C1-C2-C5-O6 -60°; C2-C5-O6-C7 -106°; C5-O6-C7-O8 -1°; O6-C7-C9-C10 179°  3.27

CC(C)(C)COC(=O)/C=C/N

conformer  shape                                                                                         relative energy (kJ/mol)
1          C1-C2-C5-O6 -61°; C2-C5-O6-C7 179°; C5-O6-C7-O8 0°; O6-C7-C9-C10 -180°; C9-C10-N11-H25 -162°  0.00
2          C1-C2-C5-O6 62°; C2-C5-O6-C7 -105°; C5-O6-C7-O8 -1°; O6-C7-C9-C10 -180°; C9-C10-N11-H25 -15°  0.80
3          C1-C2-C5-O6 60°; C2-C5-O6-C7 -179°; C5-O6-C7-O8 -1°; O6-C7-C9-C10 -1°; C9-C10-N11-H25 160°    3.49
4          C1-C2-C5-O6 179°; C2-C5-O6-C7 105°; C5-O6-C7-O8 3°; O6-C7-C9-C10 1°; C9-C10-N11-H25 -15°      4.17